Calculated bond dissociation enthalpy by substituent (isolated molecules, 298.15 K, ±0.6 kcal/mol):

| substituent | molecule | product | bond dissociation enthalpy (kcal/mol) |
| --- | --- | --- | --- |
| carboxy | O=C(O)CNC(=O)c1cccc(O)c1 | O=C(O)CNC(=O)c1c[c]cc(O)c1 + [H] | 113.0 |
| amino | NCNC(=O)c1cccc(O)c1 | NCNC(=O)c1c[c]cc(O)c1 + [H] | 112.9 |
| aminomethyl | NCCNC(=O)c1cccc(O)c1 | NCCNC(=O)c1c[c]cc(O)c1 + [H] | 112.8 |
| cyano | N#CCNC(=O)c1cccc(O)c1 | N#CCNC(=O)c1c[c]cc(O)c1 + [H] | 113.1 |
| benzyl | O=C(NCCc1ccccc1)c1cccc(O)c1 | O=C(NCCc1ccccc1)c1c[c]cc(O)c1 + [H] | 112.8 |
| isopropyl | CC(C)CNC(=O)c1cccc(O)c1 | CC(C)CNC(=O)c1c[c]cc(O)c1 + [H] | 112.8 |
| carbamoyl | NC(=O)CNC(=O)c1cccc(O)c1 | NC(=O)CNC(=O)c1c[c]cc(O)c1 + [H] | 113.1 |
| methyl | CCNC(=O)c1cccc(O)c1 | CCNC(=O)c1c[c]cc(O)c1 + [H] | 112.8 |
| methoxy | COCNC(=O)c1cccc(O)c1 | COCNC(=O)c1c[c]cc(O)c1 + [H] | 113.0 |
| nitro | O=C(NC[N+](=O)[O-])c1cccc(O)c1 | O=C(NC[N+](=O)[O-])c1c[c]cc(O)c1 + [H] | 113.2 |
| dimethylamino | CN(C)CNC(=O)c1cccc(O)c1 | CN(C)CNC(=O)c1c[c]cc(O)c1 + [H] | 112.9 |
| chloro | O=C(NCCl)c1cccc(O)c1 | O=C(NCCl)c1c[c]cc(O)c1 + [H] | 113.1 |
| acetamido | CC(=O)NCNC(=O)c1cccc(O)c1 | CC(=O)NCNC(=O)c1c[c]cc(O)c1 + [H] | 113.0 |
| hydroxymethyl | O=C(NCCO)c1cccc(O)c1 | O=C(NCCO)c1c[c]cc(O)c1 + [H] | 113.0 |
| fluoro | O=C(NCF)c1cccc(O)c1 | O=C(NCF)c1c[c]cc(O)c1 + [H] | 113.1 |
| tert-butyl | CC(C)(C)CNC(=O)c1cccc(O)c1 | CC(C)(C)CNC(=O)c1c[c]cc(O)c1 + [H] | 112.9 |
| H | CNC(=O)c1cccc(O)c1 | CNC(=O)c1c[c]cc(O)c1 + [H] | 112.9 |
| cyclopropyl | O=C(NCC1CC1)c1cccc(O)c1 | O=C(NCC1CC1)c1c[c]cc(O)c1 + [H] | 112.8 |
| ethyl | CCCNC(=O)c1cccc(O)c1 | CCCNC(=O)c1c[c]cc(O)c1 + [H] | 112.8 |
| hydroxy | O=C(NCO)c1cccc(O)c1 | O=C(NCO)c1c[c]cc(O)c1 + [H] | 113.0 |
| acetyl | CC(=O)CNC(=O)c1cccc(O)c1 | CC(=O)CNC(=O)c1c[c]cc(O)c1 + [H] | 112.9 |
| trifluoromethyl | O=C(NCC(F)(F)F)c1cccc(O)c1 | O=C(NCC(F)(F)F)c1c[c]cc(O)c1 + [H] | 113.1 |
| vinyl | C=CCNC(=O)c1cccc(O)c1 | C=CCNC(=O)c1c[c]cc(O)c1 + [H] | 112.9 |
| acetoxy | CC(=O)OCNC(=O)c1cccc(O)c1 | CC(=O)OCNC(=O)c1c[c]cc(O)c1 + [H] | 113.0 |
| formyl | O=CCNC(=O)c1cccc(O)c1 | O=CCNC(=O)c1c[c]cc(O)c1 + [H] | 113.0 |
| ethynyl | C#CCNC(=O)c1cccc(O)c1 | C#CCNC(=O)c1c[c]cc(O)c1 + [H] | 113.0 |
| phenyl | O=C(NCc1ccccc1)c1cccc(O)c1 | O=C(NCc1ccccc1)c1c[c]cc(O)c1 + [H] | 112.9 |
| methoxycarbonyl | COC(=O)CNC(=O)c1cccc(O)c1 | COC(=O)CNC(=O)c1c[c]cc(O)c1 + [H] | 112.9 |
| mercapto | O=C(NCS)c1cccc(O)c1 | O=C(NCS)c1c[c]cc(O)c1 + [H] | 113.0 |
| methylthio | CSCNC(=O)c1cccc(O)c1 | CSCNC(=O)c1c[c]cc(O)c1 + [H] | 113.0 |
| methylsulfonyl | CS(=O)(=O)CNC(=O)c1cccc(O)c1 | CS(=O)(=O)CNC(=O)c1c[c]cc(O)c1 + [H] | 113.2 |
| bromo | O=C(NCBr)c1cccc(O)c1 | O=C(NCBr)c1c[c]cc(O)c1 + [H] | 113.2 |